Calculated positions (Å), relaxed molecules. Atoms in no particular order

atom x y z
H1 -0.257 -0.135 -2.086
C2 -0.075 -3.038 -0.293
H3 -0.950 0.874 1.370
H4 -1.780 1.680 -2.006
H5 -1.150 -2.968 -0.344
H6 -1.846 -1.412 1.862
H7 -1.080 -0.668 3.269
H8 1.120 2.192 -2.218
H9 0.027 3.481 -2.700
C10 0.590 3.074 -1.859
H11 1.473 1.312 1.399
C12 -0.505 0.233 -1.098
H13 1.590 -1.794 0.395
H14 1.620 -3.016 -1.732
H15 -0.237 -1.925 2.364
O16 -0.395 3.277 0.301
C17 -0.275 0.018 1.389
C18 0.681 -1.734 -0.191
H19 -2.053 1.503 -0.269
C20 -1.290 1.520 -1.044
H21 0.873 0.886 3.001
C22 0.700 -2.517 -1.470
C23 -0.066 -0.454 -0.033
C24 -0.369 2.694 -0.761
H25 0.134 -2.147 -2.310
H26 1.294 3.817 -1.499
C27 1.043 0.508 1.993
H28 0.309 -3.894 0.241
C29 -0.897 -1.063 2.270
H30 1.771 -0.302 2.061

Bonds of each atom but hydrogen, with their lengths:
C2: H5 1.078, C18 1.511, C22 1.502, H28 1.080
C10: H8 1.090, H9 1.091, C24 1.507, H26 1.085
C12: H1 1.083, C20 1.508, C23 1.341
O16: C24 1.212
C17: H3 1.090, C23 1.513, C27 1.530, C29 1.527
C18: C2 1.511, H13 1.083, C22 1.500, C23 1.490
C20: H4 1.091, C12 1.508, H19 1.088, C24 1.519
C22: C2 1.502, H14 1.079, C18 1.500, H25 1.078
C23: C12 1.341, C17 1.513, C18 1.490
C24: C10 1.507, O16 1.212, C20 1.519
C27: H11 1.088, C17 1.530, H21 1.090, H30 1.091
C29: H6 1.090, H7 1.090, H15 1.090, C17 1.527

Double bonds: C12=C23, O16=C24

SMILES: CC(=O)C/C=C(\C(C)C)C1CC1

Atoms in the order of the SMILES: C10, C24, O16, C20, C12, C23, C17, C27, C29, C18, C22, C2


atom x y z
H1 -1.565 0.521 -0.332
H2 3.406 3.303 1.414
H3 -3.436 -3.028 -3.023
N4 4.177 2.565 -0.362
H5 2.294 -0.619 2.029
C6 -0.104 -0.499 0.902
H7 4.042 1.787 -0.996
C8 -2.357 -1.306 0.321
H9 -3.742 -0.214 -0.878
C10 -3.135 -2.201 -2.388
O11 -3.958 -2.240 -1.242
C12 0.861 0.439 0.823
C13 -1.389 -0.381 0.248
H14 -3.269 -1.262 -2.933
C15 2.149 0.300 1.473
H16 2.210 2.724 0.284
C17 3.183 2.498 0.713
H18 0.078 -1.397 1.483
C19 3.158 1.189 1.444
H20 0.664 1.332 0.241
H21 4.071 0.934 1.973
H22 -4.490 -1.207 0.385
H23 -2.190 -2.217 0.886
C24 -3.687 -1.174 -0.351
H25 -2.078 -2.307 -2.133
H26 5.108 2.459 0.021

Bonds of each atom but hydrogen, with their lengths:
N4: H7 1.013, C17 1.466, H26 1.012
C6: C12 1.348, C13 1.447, H18 1.085
C8: C13 1.341, H23 1.085, C24 1.496
C10: H3 1.085, O11 1.411, H14 1.094, H25 1.092
O11: C10 1.411, C24 1.416
C12: C6 1.348, C15 1.449, H20 1.084
C13: H1 1.087, C6 1.447, C8 1.341
C15: H5 1.084, C12 1.449, C19 1.345
C17: H2 1.090, N4 1.466, H16 1.087, C19 1.499
C19: C15 1.345, C17 1.499, H21 1.086
C24: C8 1.496, H9 1.097, O11 1.416, H22 1.090

Double bonds: C6=C12, C8=C13, C15=C19

SMILES: COC/C=C/C=C/C=C\CN

Atoms in the order of the SMILES: C10, O11, C24, C8, C13, C6, C12, C15, C19, C17, N4


atom x y z
C1 -0.541 -2.088 -2.306
H2 0.197 2.196 -0.403
H3 -0.436 2.693 1.959
H4 -1.365 -1.497 -2.696
H5 1.259 -0.394 0.801
C6 0.778 1.683 0.359
C7 0.129 1.790 1.748
O8 -0.186 -2.319 0.067
H9 0.863 1.621 2.530
C10 0.456 0.199 0.369
H11 0.316 -1.934 -2.958
H12 -1.588 0.710 0.901
C13 -0.645 0.494 1.400
H14 -0.809 -3.138 -2.283
C15 -0.201 -1.632 -0.920
Cl16 2.469 2.173 0.162
O17 0.097 -0.314 -0.905
H18 -0.795 -0.245 2.179

Bonds of each atom but hydrogen, with their lengths:
C1: H4 1.086, H11 1.088, H14 1.084, C15 1.498
C6: H2 1.087, C7 1.537, C10 1.519, Cl16 1.772
C7: H3 1.086, C6 1.537, H9 1.086, C13 1.549
O8: C15 1.203
C10: H5 1.088, C6 1.519, C13 1.537, O17 1.420
C13: C7 1.549, C10 1.537, H12 1.089, H18 1.084
C15: C1 1.498, O8 1.203, O17 1.351
Cl16: C6 1.772
O17: C10 1.420, C15 1.351

Double bond: O8=C15

SMILES: CC(=O)O[C@@H]1CC[C@H]1Cl

Atoms in the order of the SMILES: C1, C15, O8, O17, C10, C13, C7, C6, Cl16